## Calculated tautomeric equilibria (isolated molecules, 298.15 K, ±0.02 to 0.04 eV)

tautomer A: tautomer B | ΔH (A to B) (eV) | ΔG (A to B) (eV)
C1=NC(=Cc2nn[nH]c2Sc2cnc3c(n2)CCCC3)N=CN1: c1ncnc(Cc2[nH]nnc2Sc2cnc3c(n2)CCCC3)n1 | -0.723 | -0.691
c1ncnc(Cc2n[nH]nc2Sc2cnc3c(n2)CCCC3)n1: c1ncnc(Cc2[nH]nnc2Sc2cnc3c(n2)CCCC3)n1 | 0.115 | 0.119
C(=C1NNN=C1Sc1cnc2c(n1)CCCC2)c1ncncn1: c1ncnc(Cc2[nH]nnc2Sc2cnc3c(n2)CCCC3)n1 | -0.985 | -0.977
c1ncnc(Cc2nn[nH]c2Sc2cnc3c(n2)CCCC3)n1: c1ncnc(Cc2[nH]nnc2Sc2cnc3c(n2)CCCC3)n1 | -0.067 | -0.045
CC(C)=NC(=S)NC1CO1: C=C(C)NC(=S)NC1CO1 | 0.124 | 0.165
C=C(C)NC(S)=NC1CO1: C=C(C)NC(=S)NC1CO1 | -0.365 | -0.363
C=C(C)N=C(S)NC1CO1: C=C(C)NC(=S)NC1CO1 | -0.383 | -0.367
CC(C)=NC(S)=NC1CO1: C=C(C)NC(=S)NC1CO1 | -0.229 | -0.199
C=COC(C=CC(F)(F)F)=CO: C=COC(C=O)C=CC(F)(F)F | 0.011 | -0.001
CN(C)C1=CC(=Cc2ccccc2)NC=C1: CN(C)c1ccnc(Cc2ccccc2)c1 | -0.797 | -0.807
C=C(O)C1NCCCC1C(C(=O)C1CC1)=[N+]([O-])O: CC(=O)C1NCCCC1C(C(=O)C1CC1)[N+](=O)[O-] | -0.934 | -0.947
CC(O)=C1NCCCC1C(C(O)=C1CC1)=[N+]([O-])O: CC(=O)C1NCCCC1C(C(=O)C1CC1)[N+](=O)[O-] | -1.748 | -1.747
CC(=O)C1NCCCC1C(C(=O)C1CC1)=[N+]([O-])O: CC(=O)C1NCCCC1C(C(=O)C1CC1)[N+](=O)[O-] | -0.149 | -0.180
CC(=O)N1CCOC(=[N+]([O-])O)C1: CC(=O)N1CCOC([N+](=O)[O-])C1 | -0.687 | -0.651
C=C(O)N1CCOC([N+](=O)[O-])C1: CC(=O)N1CCOC([N+](=O)[O-])C1 | -1.184 | -1.188
C=C(O)N1CCOC(=[N+]([O-])O)C1: CC(=O)N1CCOC([N+](=O)[O-])C1 | -1.684 | -1.670
COP(=O)(OC)OC=C(O)OC=C(N)O: COP(=O)(OC)OCC(=O)OCC(N)=O | -2.216 | -2.205
COP(=O)(OC)OC=C(O)OCC(=N)O: COP(=O)(OC)OCC(=O)OCC(N)=O | -1.593 | -1.588
COP(=O)(OC)OCC(=O)OCC(=N)O: COP(=O)(OC)OCC(=O)OCC(N)=O | -0.654 | -0.670
COP(=O)(OC)OC=C(O)OCC(N)=O: COP(=O)(OC)OCC(=O)OCC(N)=O | -1.097 | -1.077